# Calculated electron affinities of radicals (isolated molecules, 298.15 K, machine-learned potential, ±0.5 kcal/mol)

| radical | anion | electron affinity (kcal/mol) |
| --- | --- | --- |
| [CH2]C(=O)OCCOC | [CH2-]C(=O)OCCOC | 42.8 |
| CCC(C)[O] | CCC(C)[O-] | 44.7 |
| C[N]C(=O)OCC(=O)O | C[N-]C(=O)OCC(=O)O | 80.0 |
| CNC(=O)O[CH]C(=O)O | CNC(=O)O[CH-]C(=O)O | 38.9 |
| CNC(=O)OCC([O])=O | CNC(=O)OCC(=O)[O-] | 87.9 |